Electron affinities of radicals, calculated (isolated molecules, 298.15 K, machine-learned potential, ±0.5 kcal/mol):

radical	anion	electron affinity (kcal/mol)
[NH]CC(=O)OCC=O	[NH-]CC(=O)OCC=O	31.7
N[CH]C(=O)OCC=O	N[CH-]C(=O)OCC=O	32.8
NCC(=O)O[CH]C=O	NCC(=O)O[CH-]C=O	51.1
[O]CC=CC(F)F	[O-]CC=CC(F)F	57.4